## Geometry (calculated, isolated molecules, Å, at the energy minimum)

### CSSCc1ccc(C)cc1, C9H12S2

Rotational constants (GHz): 1.571, 0.513, 0.460

23
CSSCc1ccc(C)cc1
C -1.620 0.219 -0.401
C -1.335 -1.116 -0.679
C 0.336 -1.067 1.076
C 2.109 1.359 -1.217
S 2.522 1.469 1.766
H 2.050 1.929 -2.143
H 1.240 0.714 -1.125
H -0.106 -2.785 -0.120
H -2.379 0.731 -0.978
H -1.165 1.945 0.791
H 3.025 0.774 -1.208
H 0.339 1.955 2.645
C -2.084 -1.866 -1.743
C -0.347 -1.749 0.080
C 0.050 0.272 1.347
H -2.938 -2.394 -1.318
C 0.844 1.036 2.356
H -2.460 -1.189 -2.509
C -0.939 0.905 0.601
H 1.115 -1.569 1.636
H 1.033 0.445 3.255
S 2.155 2.587 0.113
H -1.446 -2.605 -2.224

### N[C@@H]1CN(C(F)(F)F)CCO1, C5H9F3N2O

Rotational constants (GHz): 2.043, 0.743, 0.621

20
N[C@@H]1CN(C(F)(F)F)CCO1
C 0.186 0.365 2.324
H -0.711 -1.705 0.756
F 1.001 1.388 2.576
C -1.153 -0.707 0.649
H -0.018 1.439 -1.466
H -2.005 -0.621 1.318
H 1.989 -0.527 -2.225
F 0.836 -0.748 2.742
O -0.490 -0.551 -1.666
C -1.595 -0.499 -0.783
H -2.102 0.468 -0.871
C 0.964 0.302 0.061
H 1.257 0.543 -3.212
H 1.640 1.117 0.298
N -0.181 0.338 0.974
H 1.506 -0.650 0.138
F -0.887 0.483 3.105
N 1.570 0.393 -2.264
C 0.468 0.463 -1.363
H -2.277 -1.288 -1.089